Reaction energies, computed (isolated molecules, 298.15 K, machine-learned potential, ±0.03 eV)

reaction: reaction enthalpy (eV); ΔG (eV)
CCN=CCC(C)C + ClCl (chlorine) -> CC(C)CC=NCCCl + Cl (hydrogen chloride): -1.248; -1.200
CCN=CCC(C)C + C (methane) -> CC(C)C (isobutane) + CC=NCC: 0.102; 0.043
CCN=CCC(C)C + ClCl (chlorine) -> CCN=CC(Cl)C(C)C + Cl (hydrogen chloride): -1.286; -1.255
CCN=CCC(C)C + [H][H] (hydrogen) -> CCNCCC(C)C: -0.823; -0.438